Computed bonds broken and formed (isolated molecules, 298.15 K, bond dissociation enthalpies in kJ/mol, from a machine-learned potential, ±1.8 kJ/mol):

C=CC(=C)B(O)O + hydrogen bromide, Br -> C=CBr + C=CB(O)O
Broken: C-C in C=CC(=C)B(O)O 445, Br-H in hydrogen bromide, Br 365
Formed: C-Br in C=CBr 334, C-H in C=CB(O)O 431
ΔH = 810 - 765 = 45 kJ/mol

PCCCl + water, O -> OC(P)CCl + hydrogen, [H][H]
Broken: C-H in PCCCl 405, O-H in water, O 496
Formed: C-O in OC(P)CCl 377, H-H in hydrogen, [H][H] 435
ΔH = 901 - 812 = 89 kJ/mol

O=C=CCC=O + methane, C -> propanal, CCC=O + ketene, C=C=O
Broken: C-C in O=C=CCC=O 353, C-H in methane, C 438
Formed: C-C in propanal, CCC=O 349, C-H in ketene, C=C=O 443
ΔH = 791 - 792 = -1 kJ/mol

OC1CN1 + hydrogen, [H][H] -> water, O + C1CN1
Broken: O-C in OC1CN1 436, H-H in hydrogen, [H][H] 435
Formed: O-H in water, O 496, C-H in C1CN1 439
ΔH = 871 - 935 = -64 kJ/mol

CCC1CCC(CN)C1 + bromine, BrBr -> hydrogen bromide, Br + NCC1CCC(CCBr)C1
Broken: H-C in CCC1CCC(CN)C1 425, Br-Br in bromine, BrBr 192
Formed: H-Br in hydrogen bromide, Br 365, C-Br in NCC1CCC(CCBr)C1 301
ΔH = 617 - 666 = -49 kJ/mol